# Geometry and vibrations, computed (gas phase, Å, at the energy minimum)

## CC(C)[C@@H](O)/C=C/C(=O)F, C7H11FO2

Frequencies (harmonic, cm-1): 41, 62, 88, 148, 153, 212, 235, 255, 270, 280, 296, 325, 408, 512, 574, 629, 676, 737, 814, 884, 926, 937, 950, 978, 1004, 1020, 1058, 1139, 1144, 1191, 1215, 1217, 1291, 1326, 1340, 1350, 1375, 1407, 1424, 1440, 1493, 1502, 1515, 1521, 1708, 1863, 2974, 3026, 3028, 3043, 3097, 3116, 3121, 3123, 3170, 3238, 3856
Zero-point energy: 453 kJ/mol
Entropy at 298.15 K (vibrations below 60 cm^-1 counted as 60): 439.2 J/(mol K)
Rotational constants (GHz): 2.975, 0.570, 0.540

21
CC(C)[C@@H](O)/C=C/C(=O)F C7H11FO2
F 2.1000 -2.9404 -2.7859
O -1.5033 -0.5204 -0.6790
C 2.1027 -2.4453 -1.5283
H 1.3236 1.3209 -0.5440
H -0.2799 1.8355 -1.0612
H 0.4455 0.7926 1.7160
O 3.0563 -2.5832 -0.8364
H 0.5897 2.7582 0.1672
H 0.0731 -1.7437 -1.9938
H -2.0102 0.9739 2.1850
C -1.5166 1.5862 1.4290
H 1.4457 -1.2935 0.7064
C -0.2615 0.9109 0.8892
H -2.2285 1.7869 0.6258
H -2.3352 -0.1600 -0.3681
H -1.0081 -1.0630 1.2513
C 0.3849 1.7542 -0.2020
C 0.6480 -1.2289 -0.0250
H -1.2707 2.5458 1.8808
C 0.8307 -1.7764 -1.2275
C -0.5863 -0.5106 0.4004

## N#Cc1ccc([SiH2]OCC(F)(F)F)cc1, C9H8F3NOSi

Frequencies (harmonic, cm-1): 21, 30, 38, 64, 82, 114, 139, 205, 211, 233, 294, 349, 368, 395, 410, 450, 538, 545, 546, 559, 576, 633, 659, 670, 734, 757, 782, 796, 842, 848, 868, 908, 981, 984, 991, 999, 1043, 1126, 1134, 1188, 1204, 1206, 1218, 1226, 1289, 1324, 1340, 1342, 1419, 1449, 1502, 1535, 1588, 1647, 2269, 2282, 2285, 3047, 3122, 3173, 3182, 3208, 3209
Zero-point energy: 408 kJ/mol
Entropy at 298.15 K (vibrations below 60 cm^-1 counted as 60): 508.0 J/(mol K)
Rotational constants (GHz): 1.046, 0.263, 0.234

23
N#Cc1ccc([SiH2]OCC(F)(F)F)cc1 C9H8F3NOSi
F 2.5131 0.8815 -2.9462
H -0.2203 0.1865 3.6899
C -1.2702 2.5805 3.1949
H 1.8324 -0.1147 -0.7001
N -1.4168 3.4368 3.9607
H -0.6905 -3.2358 -0.2036
Si -0.4660 -1.9261 -0.8318
C -1.0875 1.5188 2.2465
C 1.6849 -0.1564 -2.8055
H 0.0926 -1.6430 2.0675
C 1.9510 -0.8582 -1.4919
O 1.1085 -1.9586 -1.3192
F 0.4293 0.3156 -2.8537
H -1.3762 -1.7204 -1.9709
C -0.7329 -0.5541 0.3991
C -0.3447 -0.7094 1.7369
H 2.9831 -1.2028 -1.5061
C -1.4822 1.6973 0.9201
H -1.6115 0.8100 -1.0170
C -0.5171 0.3128 2.6590
H -1.9231 2.6348 0.6144
F 1.8473 -0.9592 -3.8530
C -1.3033 0.6642 0.0099

## CN(C)[C@@]12CCN[C@@H]1NCN2[C@H](F)Sc1ccnc2ncoc12, C14H19FN6OS

Frequencies (harmonic, cm-1): 16, 41, 51, 54, 91, 109, 128, 150, 163, 180, 196, 205, 221, 228, 233, 269, 282, 288, 303, 368, 402, 411, 421, 443, 452, 498, 518, 535, 546, 578, 594, 611, 623, 638, 650, 665, 736, 753, 798, 799, 819, 829, 840, 845, 868, 875, 889, 918, 919, 950, 972, 978, 980, 1007, 1026, 1051, 1071, 1074, 1099, 1104, 1113, 1122, 1137, 1163, 1164, 1179, 1183, 1193, 1205, 1237, 1255, 1263, 1275, 1280, 1295, 1308, 1322, 1340, 1344, 1352, 1354, 1361, 1374, 1380, 1407, 1416, 1437, 1456, 1467, 1475, 1495, 1497, 1510, 1512, 1514, 1522, 1528, 1537, 1560, 1614, 1640, 2953, 2959, 3009, 3056, 3076, 3078, 3084, 3086, 3091, 3103, 3115, 3137, 3150, 3152, 3180, 3229, 3278, 3529, 3544
Zero-point energy: 897 kJ/mol
Entropy at 298.15 K (vibrations below 60 cm^-1 counted as 60): 604.5 J/(mol K)
Rotational constants (GHz): 0.583, 0.134, 0.121

42
CN(C)[C@@]12CCN[C@@H]1NCN2[C@H](F)Sc1ccnc2ncoc12 C14H19FN6OS
H 1.3041 2.7703 1.5230
C 0.5444 -2.1329 -3.0525
H -0.0970 3.6394 0.9150
C 0.2078 -0.7846 -2.9074
H -1.1853 0.9711 3.4630
C -0.5308 0.1479 3.1780
C -0.0130 -0.1516 -4.1213
C 0.6142 -2.7179 -4.3247
H -2.0292 2.5648 0.2542
H 0.7857 -2.7374 -2.1926
C 1.7583 0.6470 3.4064
O -0.3559 1.1472 -4.3596
H 2.1201 0.9088 1.2260
N -0.2060 0.1020 -6.3576
H 1.8795 -0.7368 1.7792
H -1.5387 -2.5202 1.6128
C -1.8194 1.7608 0.9579
H -0.7015 -1.9582 -0.6450
H -2.2671 -0.8868 3.0269
C -0.8037 -1.8090 1.9857
C 0.0431 0.3726 1.7224
C 0.2201 2.8158 1.5523
N 0.3929 -2.0950 -5.4834
H -2.2750 2.0311 1.9212
H 0.1110 -2.3535 2.2427
S 0.0577 0.1655 -1.4356
H -2.2809 0.8502 0.5890
H -0.7069 2.1492 -6.1390
C -0.4441 1.1924 -5.7232
N 0.6004 0.0764 4.0990
N -0.3755 1.5925 1.0419
F 1.2223 -1.8155 -0.1427
H 0.7589 -0.8991 4.3180
C 0.0838 -0.8109 -5.3404
N -0.5397 -0.7626 0.9974
H 2.6801 0.2485 3.8243
C 1.5669 0.2936 1.9327
C -0.0464 -1.1866 -0.2405
H -0.0955 3.0465 2.5805
H 0.8789 -3.7648 -4.3961
H 1.7677 1.7268 3.5591
N -1.2864 -1.0971 3.1529

## CN(C)[C@@]12CCN[C@H]1NCN2[C@H](F)Sc1ccnc2ncoc12, C14H19FN6OS

Frequencies (harmonic, cm-1): 15, 25, 34, 62, 96, 104, 134, 155, 162, 174, 188, 196, 233, 236, 255, 283, 285, 325, 334, 362, 373, 395, 417, 440, 452, 485, 515, 536, 548, 576, 594, 607, 639, 649, 666, 674, 692, 724, 766, 800, 823, 844, 850, 883, 891, 911, 917, 918, 932, 967, 975, 982, 991, 1009, 1014, 1036, 1064, 1075, 1097, 1101, 1105, 1114, 1140, 1178, 1184, 1189, 1194, 1218, 1237, 1242, 1251, 1262, 1268, 1278, 1286, 1301, 1315, 1328, 1341, 1346, 1354, 1383, 1393, 1396, 1405, 1406, 1432, 1443, 1464, 1494, 1498, 1503, 1510, 1512, 1523, 1525, 1530, 1535, 1561, 1614, 1640, 2915, 2941, 2976, 3027, 3056, 3074, 3079, 3082, 3093, 3116, 3118, 3121, 3129, 3142, 3182, 3220, 3279, 3539, 3571
Zero-point energy: 897 kJ/mol
Entropy at 298.15 K (vibrations below 60 cm^-1 counted as 60): 602.2 J/(mol K)
Rotational constants (GHz): 0.494, 0.141, 0.131

42
CN(C)[C@@]12CCN[C@H]1NCN2[C@H](F)Sc1ccnc2ncoc12 C14H19FN6OS
C -1.4252 0.4028 -2.0642
H -0.8201 -5.7406 2.7632
C 0.0924 3.1478 0.0795
C -1.6481 0.6563 0.1909
H -1.4801 -0.3935 0.4282
N 0.6482 0.6600 -1.1830
H 3.0499 -0.6663 1.7763
C -0.7174 1.1338 -0.9286
H -3.4547 1.8246 -0.2190
C -0.6315 3.2874 -2.1749
N -0.8165 2.5935 -0.9135
H 1.5370 0.6195 -3.1315
C 1.3728 -3.5703 3.4739
C -0.0993 -4.9484 2.8644
C 2.8183 -1.8770 3.5310
N -0.5654 0.4608 -3.2277
H -0.0616 2.6727 1.0474
N 0.6273 -4.6770 3.8872
H -1.4250 3.0186 -2.8682
C 1.5572 -2.1927 1.4782
N -2.7737 0.8938 -1.9983
H 1.1461 3.0236 -0.2030
H -0.5404 1.3974 -3.6041
C -3.0269 0.8715 -0.5154
H -3.4103 0.2644 -2.4677
H -3.7218 0.0748 -0.2485
H -1.5856 1.2415 1.1039
S 1.0415 -1.8368 -0.1568
F 2.7182 0.1715 -0.3775
H -0.7130 4.3563 -1.9832
H -0.1140 4.2107 0.1917
H 1.0936 0.3665 0.7930
H 0.3561 3.1113 -2.6284
H 0.8691 -0.9294 -2.5842
O 0.0509 -4.1453 1.7671
C 1.3564 -0.0147 -0.1926
C 1.0050 -3.2592 2.1693
N 2.2703 -2.9009 4.1882
H 3.5620 -1.3109 4.0761
H -1.3734 -0.6567 -1.7628
C 0.7154 0.1531 -2.5936
C 2.5164 -1.4946 2.2170